Enthalpies of isomers (calculated, isolated molecules, 298.15 K)

C12H10O5 (±0.7 kcal/mol)

{"isomer": "COC(=O)c1cc2ccc(OC(C)=O)cc2o1", "delta_h_relative_to_the_lowest_isomer_listed_kcal_per_mol": 3.0}
{"isomer": "COC(=O)c1ccc2cc(C(=O)OC)oc2c1", "delta_h_relative_to_the_lowest_isomer_listed_kcal_per_mol": 1.8}
{"isomer": "COC(=O)c1ccc2cc(OC(C)=O)oc2c1", "delta_h_relative_to_the_lowest_isomer_listed_kcal_per_mol": 0.0}
{"isomer": "CC(=O)Oc1ccc2cc(OC(C)=O)oc2c1", "delta_h_relative_to_the_lowest_isomer_listed_kcal_per_mol": 1.9}

C5H7N3S (±0.4 kcal/mol)

{"isomer": "NCc1ccc(S)nn1", "delta_h_relative_to_the_lowest_isomer_listed_kcal_per_mol": 37.0}
{"isomer": "CSc1ccc(N)nn1", "delta_h_relative_to_the_lowest_isomer_listed_kcal_per_mol": 29.4}
{"isomer": "CSc1nccc(N)n1", "delta_h_relative_to_the_lowest_isomer_listed_kcal_per_mol": 2.1}
{"isomer": "CSc1ccnc(N)n1", "delta_h_relative_to_the_lowest_isomer_listed_kcal_per_mol": 0.0}
{"isomer": "N#CNC(=S)NC1CC1", "delta_h_relative_to_the_lowest_isomer_listed_kcal_per_mol": 40.6}
{"isomer": "CSc1ncc(N)cn1", "delta_h_relative_to_the_lowest_isomer_listed_kcal_per_mol": 13.7}
{"isomer": "C1Cc2snnc2CN1", "delta_h_relative_to_the_lowest_isomer_listed_kcal_per_mol": 34.6}
{"isomer": "C1Cc2nnsc2CN1", "delta_h_relative_to_the_lowest_isomer_listed_kcal_per_mol": 34.5}

C18H20N2O2S (±1 kcal/mol)

{"isomer": "CC(=O)c1cc(SC2(C(C)=O)CCNCC2)nc2ccccc12", "delta_h_relative_to_the_lowest_isomer_listed_kcal_per_mol": 6.8}
{"isomer": "O=C(O)[C@@H]1CC[C@]2(/C=C/n3cnc4ccccc43)CCC[C@@H]2S1", "delta_h_relative_to_the_lowest_isomer_listed_kcal_per_mol": 0.0}
{"isomer": "CN(C)[C@@H](O)[C@H](COc1ccncc1)c1scc2ccccc12", "delta_h_relative_to_the_lowest_isomer_listed_kcal_per_mol": 34.3}
{"isomer": "C#Cc1cc(O[C@@H](C)O)cc2c(SC3CCCCC3)ncnc12", "delta_h_relative_to_the_lowest_isomer_listed_kcal_per_mol": 39.0}

C8H16 (±0.4 kcal/mol)

{"isomer": "CC/C=C(\\C)C(C)C", "delta_h_relative_to_the_lowest_isomer_listed_kcal_per_mol": 0.0}
{"isomer": "C=CCCCCCC", "delta_h_relative_to_the_lowest_isomer_listed_kcal_per_mol": 4.4}

C11H17N3OS (±0.3 kcal/mol)

{"isomer": "NC[C@@H](Oc1ccccc1)[C@@]1(N)CNSC1", "delta_h_relative_to_the_lowest_isomer_listed_kcal_per_mol": 2.0}
{"isomer": "NC[C@@H](Oc1ccccc1)[C@]1(N)CNSC1", "delta_h_relative_to_the_lowest_isomer_listed_kcal_per_mol": 0.0}

C11H9NO3 (±0.7 kcal/mol)

{"isomer": "CC(=O)C1=C[C@@H]1c1ccc([N+](=O)[O-])cc1", "delta_h_relative_to_the_lowest_isomer_listed_kcal_per_mol": 28.9}
{"isomer": "O=[N+]([O-])c1ccc(C2C=COC=C2)cc1", "delta_h_relative_to_the_lowest_isomer_listed_kcal_per_mol": 0.0}
{"isomer": "O=[N+]([O-])c1ccc(C2=C[C@@H]2[C@H]2CO2)cc1", "delta_h_relative_to_the_lowest_isomer_listed_kcal_per_mol": 54.4}
{"isomer": "O=C[C@@H]1C=C(c2ccc([N+](=O)[O-])cc2)C1", "delta_h_relative_to_the_lowest_isomer_listed_kcal_per_mol": 9.8}

C6H5ClO2 (±0.19 kcal/mol)

{"isomer": "C#C[C@@H](O)/C=C/C(=O)Cl", "delta_h_relative_to_the_lowest_isomer_listed_kcal_per_mol": 0.0}
{"isomer": "C#C[C@@H](O)/C=C\\C(=O)Cl", "delta_h_relative_to_the_lowest_isomer_listed_kcal_per_mol": 2.1}

C12H15ClN5OP (±0.3 kcal/mol)

{"isomer": "CP(C)OCc1ccc(N)c(Cl)c1/C=C/n1ncnn1", "delta_h_relative_to_the_lowest_isomer_listed_kcal_per_mol": 0.0}
{"isomer": "CP(C)OCc1ccc(N)c(Cl)c1/C=C\\n1ncnn1", "delta_h_relative_to_the_lowest_isomer_listed_kcal_per_mol": 2.9}